Computed isomers (isolated molecules, 298.15 K):

C14H24BrN7OS (±0.3 kcal/mol)

isomer: relative enthalpy (kcal/mol)
CCOCN(C)[C@H]1NCC[C@](C)(SCNc2nnc(Br)[nH]2)[C@@H]1C#N: 0.0
CCOCN(C)[C@H]1NCC[C@@](C)(SCNc2nnc(Br)[nH]2)[C@@H]1C#N: 1.2
CCOCN(C)[C@H]1NCC[C@](C)(SCNc2nnc(Br)[nH]2)[C@H]1C#N: 5.3
CCOCN(C)[C@H]1NCC[C@@](C)(SCNc2nnc(Br)[nH]2)[C@H]1C#N: 7.6

C6H11FS (±0.18 kcal/mol)

CS[C@H]1CC[C@H](F)C1: 0.0
CS[C@H]1CC[C@@H](F)C1: 0.2

C12H16F2N2O5 (±0.3 kcal/mol)

CC(C)(C)COc1cn(C(=O)O)cc1/C(O)=N/OC(F)F: 0.0
CC(C)(C)COc1cn(C(=O)O)cc1/C(O)=N\OC(F)F: 3.2

C7H12N2O6 (±0.7 kcal/mol)

COC(=O)C[C@H](CO)C(=O)NC[N+](=O)[O-]: 0.0
COC[C@H](C(=O)NCC(=O)OC)[N+](=O)[O-]: 16.0

C5H3N5OS (±0.5 kcal/mol)

NC(=O)c1ncnc2snnc12: 0.0
NC(=O)c1cnnc2snnc12: 20.5
O=C(c1c[nH]cn1)c1nnns1: 23.4
c1noc(/N=N/c2cscn2)n1: 57.1
c1ncc(/N=N/c2cnno2)s1: 70.0

C8H10F2O3 (±0.6 kcal/mol)

CC(=O)C/C(O)=C/C(=O)CC(F)F: 0.0
C=C(C)CC(=O)OC(=O)CC(F)F: 0.7
CC(=O)CCC(=O)C(=O)CC(F)F: 3.1
CC(=O)C/C=C\C(=O)OCC(F)F: 7.8
CC(=O)CCOC(=O)/C=C/C(F)F: 8.4
O[C@H](Cc1ccco1)[C@H](O)C(F)F: 15.3
O[C@H](CC(F)F)[C@H](O)c1ccco1: 15.5
CC(=O)C[C@H](O)/C=C/C(=O)C(F)F: 18.8
CO[C@](O)(Cc1ccco1)C(F)F: 20.6
C=CO[C@H](/C=C/C(F)F)CC(=O)O: 21.8
C=C[C@H](O/C=C\CC(=O)O)C(F)F: 24.0
C=C[C@H](O/C=C/C(F)F)OC(C)=O: 26.1